Enthalpies of isomers (computed, gas phase, 298.15 K):

**C11H12O3 (±3 kJ/mol)**

isomer: ΔH relative to the lowest isomer listed (kJ/mol)
COC(=O)[C@@H](c1ccccc1)[C@@H]1CO1: 174
CC(=O)CCC(=O)Oc1ccccc1: 42
CCc1cccc(C(=O)CC(=O)O)c1: 3
CC(=O)C[C@@H](C(=O)O)c1ccccc1: 0
CC(=O)c1cccc(C(=O)CCO)c1: 68

**C10H20 (±0.8 kJ/mol)**

C/C(=C/C(C)(C)C)C(C)C: 1
C/C(=C\C(C)(C)C)C(C)C: 0

**C4H6ClN (±1.2 kJ/mol)**

NC[C@@H]1C=C1Cl: 48
NC1=C[C@@H]1CCl: 0

**C6H9FN2O5 (±1 kJ/mol)**

O=C(O)[C@@H]1C[C@@](/C=N/O)(NO)[C@H](F)O1: 6
O=C(O)[C@@H]1C[C@@](/C=N\O)(NO)[C@H](F)O1: 1
O=C(O)[C@@H]1C[C@](/C=N/O)(NO)[C@@H](F)O1: 0
O=C(O)[C@@H]1C[C@@](/C=N\O)(NO)[C@@H](F)O1: 11

**C18H26F2NOPSi (±1.4 kJ/mol)**

C[C@@H]1c2c(cccc2[Si](C)(C)CO[C@H](C#N)P(C)C)C[C@H]1C(F)F: 6
C[C@@H]1c2c(cccc2[Si](C)(C)CO[C@@H](C#N)P(C)C)C[C@@H]1C(F)F: 10
C[C@@H]1c2c(cccc2[Si](C)(C)CO[C@H](C#N)P(C)C)C[C@@H]1C(F)F: 12
C[C@@H]1c2c(cccc2[Si](C)(C)CO[C@@H](C#N)P(C)C)C[C@H]1C(F)F: 0

**C3H6ClNS (±0.7 kJ/mol)**

CS[C@@H]1N[C@@H]1Cl: 6
CS[C@@H]1N[C@H]1Cl: 0

**C11H10O2 (±1 kJ/mol)**

C#C/C=C/[C@@H](O)Oc1ccccc1: 0
C#C/C=C\[C@@H](O)Oc1ccccc1: 3

**C6H12O2 (±1.5 kJ/mol)**

C=CCC(OC)OC: 66
C=C(C)C[C@@H](O)OC: 0